Conformers of CN(CS)C(=O)CC(F)F, calculated (isolated molecules, atoms numbered as in the SMILES, hydrogens last, from a machine-learned potential, ±0.1 kcal/mol)

| conformer | shape | energy above the lowest (kcal/mol) |
| --- | --- | --- |
| 1 | C1-N2-C3-S4 81°; N2-C3-S4-H16 72°; C1-N2-C5-O6 -163°; N2-C5-C7-C8 160°; C5-C7-C8-F9 -72° | 0.00 |
| 2 | C1-N2-C3-S4 -79°; N2-C3-S4-H16 -71°; C1-N2-C5-O6 159°; N2-C5-C7-C8 105°; C5-C7-C8-F9 -68° | 0.17 |
| 3 | C1-N2-C3-S4 85°; N2-C3-S4-H16 73°; C1-N2-C5-O6 -170°; N2-C5-C7-C8 94°; C5-C7-C8-F9 -70° | 0.67 |
| 4 | C1-N2-C3-S4 -75°; N2-C3-S4-H16 -65°; C1-N2-C5-O6 -7°; N2-C5-C7-C8 -159°; C5-C7-C8-F9 73° | 1.54 |
| 5 | C1-N2-C3-S4 -78°; N2-C3-S4-H16 -69°; C1-N2-C5-O6 -6°; N2-C5-C7-C8 102°; C5-C7-C8-F9 174° | 1.61 |